**Vibrations, computed (gas phase, harmonic)**

COc1cc(O)c(OC(F)(F)F)c(O)c1, C8H7F3O4

Harmonic vibrations (cm^-1): 30, 53, 92, 101, 159, 206, 220, 234, 250, 271, 284, 346, 360, 368, 394, 434, 458, 501, 540, 588, 598, 604, 628, 647, 676, 681, 738, 819, 824, 846, 928, 989, 1069, 1087, 1182, 1182, 1192, 1196, 1228, 1231, 1243, 1293, 1296, 1325, 1366, 1428, 1487, 1508, 1514, 1526, 1552, 1658, 1690, 3028, 3099, 3164, 3228, 3240, 3828, 3831
Zero-point energy: 398 kJ/mol
Entropy at 298.15 K (vibrations below 60 cm^-1 counted as 60): 481.9 J/(mol K)
Rotational constants (GHz): 1.246, 0.367, 0.309

COc1cc(O)cc([C@H](N)O)c1, C8H11NO3

Harmonic vibrations (cm^-1): 43, 81, 148, 167, 206, 234, 243, 282, 295, 320, 364, 365, 390, 427, 499, 520, 546, 551, 610, 628, 685, 727, 849, 854, 863, 888, 926, 994, 1011, 1059, 1091, 1113, 1173, 1183, 1184, 1187, 1211, 1233, 1268, 1304, 1344, 1380, 1419, 1440, 1476, 1495, 1507, 1518, 1534, 1647, 1662, 1671, 3023, 3074, 3092, 3160, 3194, 3220, 3230, 3499, 3594, 3805, 3842
Zero-point energy: 494 kJ/mol
Entropy at 298.15 K (vibrations below 60 cm^-1 counted as 60): 441.0 J/(mol K)
Rotational constants (GHz): 1.322, 0.649, 0.443